Computed positions (Å), a molecule relaxed and distorted. Atoms in the order of the SMILES, hydrogens last

CC(C)(C)/C=C\[C@H](S)C=O

1.679 eV higher:
C1: at (0.822, -1.060, -1.206)
C2: at (-0.604, -0.661, -0.847)
C3: at (-1.504, -1.155, -2.061)
C4: at (-0.978, -1.507, 0.400)
C5: at (-0.771, 0.729, -0.523)
C6: at (-0.159, 1.520, 0.418)
C7: at (0.749, 1.178, 1.439)
S8: at (-0.027, 1.388, 3.010)
C9: at (1.941, 2.015, 1.359)
O10: at (3.029, 1.716, 1.332)
H11: at (1.551, -0.780, -0.480)
H12: at (1.005, -2.132, -1.495)
H13: at (1.159, -0.472, -2.099)
H14: at (-1.242, -0.567, -2.911)
H15: at (-1.332, -2.261, -2.229)
H16: at (-2.557, -0.980, -1.727)
H17: at (-1.934, -1.334, 0.681)
H18: at (-0.874, -2.615, 0.160)
H19: at (-0.280, -1.358, 1.205)
H20: at (-1.415, 1.269, -1.183)
H21: at (-0.465, 2.559, 0.316)
H22: at (1.129, 0.044, 1.289)
H23: at (1.104, 1.066, 3.857)
H24: at (1.772, 3.211, 1.407)

Relaxed:
C1: at (0.865, -1.008, -1.269)
C2: at (-0.577, -0.719, -0.838)
C3: at (-1.507, -1.116, -1.986)
C4: at (-0.951, -1.557, 0.389)
C5: at (-0.774, 0.761, -0.567)
C6: at (-0.219, 1.534, 0.371)
C7: at (0.784, 1.133, 1.407)
S8: at (-0.001, 1.343, 3.045)
C9: at (1.976, 2.058, 1.373)
O10: at (3.118, 1.669, 1.362)
H11: at (1.588, -0.768, -0.491)
H12: at (0.973, -2.065, -1.513)
H13: at (1.125, -0.426, -2.153)
H14: at (-1.274, -0.550, -2.889)
H15: at (-1.399, -2.177, -2.213)
H16: at (-2.549, -0.928, -1.725)
H17: at (-1.985, -1.371, 0.678)
H18: at (-0.849, -2.618, 0.155)
H19: at (-0.324, -1.341, 1.251)
H20: at (-1.468, 1.262, -1.236)
H21: at (-0.505, 2.581, 0.403)
H22: at (1.130, 0.113, 1.296)
H23: at (1.091, 1.049, 3.765)
H24: at (1.730, 3.135, 1.385)